A distorted molecule, calculated positions (Å), displacements from the relaxed shape (Å), forces (eV/Å, ±0.009) and work on the way back, half of force times distance (eV). Atoms in the order of the SMILES, hydrogens last

C=CO[C@H](C#CC)/C=C\[N+](=O)[O-]

atom x y z dx dy dz Fx Fy Fz work
C1 -1.011 -1.711 -2.154 0.000 0.000 0.000 -0.035 -0.014 -0.008 0.000
C2 -1.973 -1.403 -1.287 0.000 0.000 0.000 -0.001 0.012 0.017 0.000
O3 -1.928 -0.490 -0.278 0.000 0.000 0.000 0.014 -0.068 -0.081 0.000
C4 -0.731 0.276 -0.180 0.000 0.000 0.000 -0.275 -0.141 0.256 0.000
C5 0.382 -0.506 0.367 0.000 0.000 0.000 -0.017 0.023 -0.002 0.000
C6 1.290 -1.139 0.844 0.000 0.000 0.000 0.025 -0.010 0.004 0.000
C7 2.394 -1.911 1.405 0.000 0.000 0.000 -0.030 -0.015 -0.016 0.000
C8 -1.085 1.401 0.751 0.000 0.000 0.000 -3.113 -0.810 2.616 0.000
C9 -0.537 2.608 0.863 0.000 0.000 0.000 -0.278 -0.035 0.256 0.000
N10 0.570 3.078 0.051 0.000 0.000 0.000 0.030 0.015 -0.027 0.000
O11 1.087 2.312 -0.751 0.000 0.000 0.000 0.020 -0.012 -0.027 0.000
O12 0.913 4.238 0.239 0.000 0.000 0.000 -0.018 -0.040 0.001 0.000
H13 -0.025 -1.276 -2.136 0.000 0.000 0.000 0.026 0.011 -0.001 0.000
H14 -1.227 -2.453 -2.906 0.000 0.000 0.000 0.003 -0.004 -0.004 0.000
H15 -2.943 -1.878 -1.306 0.000 0.000 0.000 0.016 0.006 -0.002 0.000
H16 -0.465 0.659 -1.165 0.000 0.000 0.000 -0.008 0.063 0.006 0.000
H17 3.129 -1.249 1.856 0.000 0.000 0.000 0.018 0.014 0.011 0.000
H18 2.031 -2.594 2.170 0.000 0.000 0.000 0.004 0.002 0.003 0.000
H19 2.887 -2.494 0.630 0.000 0.000 0.000 -0.003 0.006 -0.001 0.000
H20 -2.143 1.108 1.629 -0.244 -0.067 0.202 3.611 0.992 -2.993 0.776
H21 -0.860 3.356 1.565 0.000 0.000 0.000 0.011 0.005 -0.011 0.000

Sum of the work: 0.776 eV. Energy above the relaxed shape: 1.045 eV